Computed tautomers (isolated molecules, 298.15 K, ±3 kJ/mol)

{"tautomer_a": "CS(=O)(=O)CC(=O)Nc1cccc(N)c1", "tautomer_b": "CS(=O)(=O)C=C(O)Nc1cccc(N)c1", "delta_h_a_to_b_kj_per_mol": 61, "delta_g_a_to_b_kj_per_mol": 63}
{"tautomer_a": "CS(=O)(=O)CC(=O)Nc1cccc(N)c1", "tautomer_b": "CS(=O)(=O)CC(O)=Nc1cccc(N)c1", "delta_h_a_to_b_kj_per_mol": 55, "delta_g_a_to_b_kj_per_mol": 55}
{"tautomer_a": "CNNC1CSCOC1C(=O)C(C)=O", "tautomer_b": "C=C(O)C(O)=C1OCSCC1NNC", "delta_h_a_to_b_kj_per_mol": 72, "delta_g_a_to_b_kj_per_mol": 79}
{"tautomer_a": "CNNC1CSCOC1C(=O)C(C)=O", "tautomer_b": "CNNC1CSCOC1=C(O)C(C)=O", "delta_h_a_to_b_kj_per_mol": 24, "delta_g_a_to_b_kj_per_mol": 23}
{"tautomer_a": "CNNC1CSCOC1C(=O)C(C)=O", "tautomer_b": "C=C(O)C(=O)C1OCSCC1NNC", "delta_h_a_to_b_kj_per_mol": 36, "delta_g_a_to_b_kj_per_mol": 39}